Reaction energies, calculated (gas phase, 298.15 K, ±3 kJ/mol)

reaction,type,heat of reaction (kJ/mol)
CC1CCC(F)CC1 + ClCl -> CC1CCC(F)C(Cl)C1 + Cl,chlorination of a saturated carbon,-127.8
CC1CCC(F)CC1 + ClCl -> CC1CCC(F)(Cl)CC1 + Cl,chlorination of a saturated carbon,-140.4
CC1CCC(O)CC1 + ClCl -> CC1(Cl)CCC(O)CC1 + Cl,chlorination of a saturated carbon,-143.4
CC1CCC(O)CC1 -> CC1CCC(=O)CC1 + [H][H],loss of hydrogen from the alcohol,62.3
CC1CCC(O)CC1 + ClCl -> CC1CCC(O)(Cl)CC1 + Cl,chlorination of a saturated carbon,-152.6
CC1CCC(O)CC1 -> CC1CC=CCC1 + O,loss of water,44.2
CCC1CCC(C)CC1 + ClCl -> CC1CCC(CCCl)CC1 + Cl,chlorination of a saturated carbon,-120.4
CCC1CCC(C)CC1 + C -> CC + CC1CCC(C)CC1,exchange of groups with methane,8.6
CCC1CCC(C)CC1 + ClCl -> CCC1CCC(C)C(Cl)C1 + Cl,chlorination of a saturated carbon,-135.4
COC1CCC(F)CC1 + ClCl -> COC1CCC(F)C(Cl)C1 + Cl,chlorination of a saturated carbon,-123.6
COC1CCC(F)CC1 + ClCl -> COC1CCC(F)(Cl)CC1 + Cl,chlorination of a saturated carbon,-136.0